Reaction enthalpies from bond strengths (computed, gas phase, 298.15 K, bond dissociation enthalpies in kJ/mol, from a machine-learned potential, ±2 kJ/mol)

C#CCCCCCS(C)(=O)=O + ammonia, N -> CS(=O)(=O)CCCN + ethylacetylene, C#CCC; broken C-C in C#CCCCCCS(C)(=O)=O 379.1, N-H in ammonia, N 448.6; formed C-N in CS(=O)(=O)CCCN 364.6, C-H in ethylacetylene, C#CCC 428.2; ΔH 827.7 - 792.8 = 34.9 kJ/mol